## Calculated vibrations (isolated molecules, harmonic)

### C=C(CO/C=C/[C@@H]1CO1)C1CC1, C10H14O2

Vibrational wavenumbers, cm⁻¹: 31, 44, 58, 93, 112, 135, 190, 204, 236, 297, 303, 425, 453, 476, 538, 610, 696, 712, 761, 804, 811, 815, 844, 896, 928, 933, 951, 971, 979, 988, 1011, 1048, 1056, 1075, 1082, 1103, 1123, 1141, 1163, 1178, 1204, 1222, 1238, 1259, 1281, 1284, 1314, 1351, 1391, 1432, 1437, 1462, 1473, 1510, 1516, 1524, 1704, 1708, 2999, 3060, 3109, 3122, 3143, 3151, 3154, 3171, 3200, 3208, 3217, 3232, 3240, 3246
Zero-point energy: 138.4 kcal/mol
Entropy at 298.15 K (vibrations below 60 cm^-1 counted as 60): 467.0 J/(mol K)
Rotational constants (GHz): 2.453, 0.340, 0.319

### C=C(CO/C=C/[C@@H]1CO1)OC, C8H12O3

Vibrational wavenumbers, cm⁻¹: 39, 46, 87, 99, 124, 165, 191, 233, 262, 299, 346, 422, 453, 502, 516, 586, 687, 745, 806, 814, 835, 892, 912, 963, 974, 980, 1025, 1060, 1076, 1104, 1118, 1164, 1178, 1186, 1229, 1253, 1264, 1285, 1304, 1314, 1357, 1421, 1432, 1450, 1487, 1502, 1510, 1519, 1524, 1704, 1719, 3010, 3027, 3051, 3096, 3110, 3124, 3160, 3194, 3201, 3209, 3221, 3290
Zero-point energy: 119.9 kcal/mol
Entropy at 298.15 K (vibrations below 60 cm^-1 counted as 60): 451.2 J/(mol K)
Rotational constants (GHz): 4.228, 0.359, 0.340

### C=C(CO/C=C/[C@@H]1CO1)SC, C8H12O2S

Vibrational wavenumbers, cm⁻¹: 33, 47, 74, 106, 118, 133, 185, 200, 215, 255, 304, 385, 429, 452, 510, 552, 646, 689, 727, 749, 804, 814, 897, 906, 968, 975, 978, 981, 995, 1017, 1037, 1077, 1103, 1163, 1178, 1230, 1243, 1280, 1284, 1314, 1350, 1355, 1394, 1432, 1448, 1480, 1494, 1514, 1524, 1659, 1705, 3005, 3051, 3057, 3111, 3124, 3144, 3150, 3151, 3200, 3210, 3222, 3245
Zero-point energy: 117.3 kcal/mol
Entropy at 298.15 K (vibrations below 60 cm^-1 counted as 60): 466.6 J/(mol K)
Rotational constants (GHz): 2.232, 0.379, 0.345